# Effects of one substituent (computed, gas phase, 298.15 K, machine-learned potential, ±0.03 eV)

## Addition of bromine to the C=C bond with BrBr

| substituent | molecule | product | reaction enthalpy (eV) |
| --- | --- | --- | --- |
| methylsulfonyl | CS(=O)(=O)C1=CC1C=O | CS(=O)(=O)C1(Br)C(Br)C1C=O | -1.999 |
| H | O=CC1C=C1 | O=CC1C(Br)C1Br | -1.917 |
| isopropyl | CC(C)C1=CC1C=O | CC(C)C1(Br)C(Br)C1C=O | -1.898 |
| methyl | CC1=CC1C=O | CC1(Br)C(Br)C1C=O | -1.837 |
| 2-thienyl | O=CC1C=C1c1cccs1 | O=CC1C(Br)C1(Br)c1cccs1 | -1.630 |

## Bond dissociation enthalpy

| substituent | molecule | product | bond dissociation enthalpy (eV) |
| --- | --- | --- | --- |
| dimethylamino | CSC(N)C(=O)NCN(C)C | CSC(N)C(=O)[N]CN(C)C + [H] | 4.647 |
| hydroxymethyl | CSC(N)C(=O)NCCO | CSC(N)C(=O)[N]CCO + [H] | 4.697 |
| mercapto | CSC(N)C(=O)NCS | CSC(N)C(=O)[N]CS + [H] | 4.703 |
| methoxy | COCNC(=O)C(N)SC | COC[N]C(=O)C(N)SC + [H] | 4.708 |
| chloro | CSC(N)C(=O)NCCl | CSC(N)C(=O)[N]CCl + [H] | 4.815 |

| substituent | molecule | product | bond dissociation enthalpy (eV) |
| --- | --- | --- | --- |
| methyl | Cc1cscc1Cc1ccccc1 | Cc1cs[c]c1Cc1ccccc1 + [H] | 5.097 |
| H | c1ccc(Cc2ccsc2)cc1 | [c]1sccc1Cc1ccccc1 + [H] | 5.111 |
| carbamoyl | NC(=O)c1cscc1Cc1ccccc1 | NC(=O)c1cs[c]c1Cc1ccccc1 + [H] | 5.113 |
| methoxy | COc1cscc1Cc1ccccc1 | COc1cs[c]c1Cc1ccccc1 + [H] | 5.125 |
| fluoro | Fc1cscc1Cc1ccccc1 | Fc1cs[c]c1Cc1ccccc1 + [H] | 5.142 |